Tautomeric equilibria (calculated, gas phase, 298.15 K, machine-learned potential, ±0.018 eV):

| tautomer A | tautomer B | ΔH (A to B) (eV) | ΔG (A to B) (eV) |
| --- | --- | --- | --- |
| O=C(C[N+](=O)[O-])NCS | O=C(C=[N+]([O-])O)NCS | 0.277 | 0.309 |
| O=C(C[N+](=O)[O-])NCS | O=[N+]([O-])C=C(O)NCS | 0.402 | 0.435 |
| O=C(C[N+](=O)[O-])NCS | [O-][N+](O)=C=C(O)NCS | 2.238 | 2.243 |
| O=C(C[N+](=O)[O-])NCS | O=[N+]([O-])CC(O)=NCS | 0.616 | 0.627 |
| O=C(O)CNC(=O)CF | O=C(O)CN=C(O)CF | 0.671 | 0.679 |
| O=C(O)CNC(=O)CF | OC(O)=CNC(O)=CF | 2.332 | 2.309 |
| O=C(O)CNC(=O)CF | O=C(CF)NC=C(O)O | 0.834 | 0.887 |
| O=C(O)CNC(=O)CF | O=C(O)CNC(O)=CF | 1.231 | 1.242 |
| O=C(O)CNC(=O)CO | O=CC(O)NCC(=O)O | 0.849 | 0.857 |
| O=C(O)CNC(=O)CO | OCC(O)=NC=C(O)O | 1.421 | 1.442 |
| O=C(O)CNC(=O)CO | O=C(O)CNC(O)=CO | 1.105 | 1.151 |
| O=C(O)CNC(=O)CO | O=C(CO)NC=C(O)O | 0.853 | 0.886 |
| O=C(O)CNC(=O)CS | O=C(CS)NC=C(O)O | 0.809 | 0.849 |
| O=C(O)CNC(=O)CS | OC(O)=CNC(O)=CS | 1.763 | 1.781 |
| O=C(O)CNC(=O)CS | O=C(O)CNC(O)=CS | 0.902 | 0.915 |
| O=C(O)CNC(=O)CS | O=C(O)CNC(O)C=S | 1.282 | 1.292 |